Calculated conformers (gas phase, atoms numbered as in the SMILES, hydrogens last, machine-learned potential, ±0.004 eV):

CC(C)(C)BCc1ccc(Cl)cc1

| conformer | shape | energy above the lowest (eV) |
| --- | --- | --- |
| 1 | C1-C2-B5-C6 96°; C2-B5-C6-C7 99°; B5-C6-C7-C8 74° | 0.000 |
| 2 | C1-C2-B5-C6 114°; C2-B5-C6-C7 -93°; B5-C6-C7-C8 -74° | 0.002 |
| 3 | C1-C2-B5-C6 3°; C2-B5-C6-C7 94°; B5-C6-C7-C8 74° | 0.002 |
| 4 | C1-C2-B5-C6 123°; C2-B5-C6-C7 -180°; B5-C6-C7-C8 -90° | 0.046 |

COC/C=C/CCO

| conformer | shape | energy above the lowest (eV) |
| --- | --- | --- |
| 1 | C1-O2-C3-C4 178°; O2-C3-C4-C5 124°; C4-C5-C6-C7 107°; C5-C6-C7-O8 -64°; C6-C7-O8-H20 49° | 0.000 |
| 2 | C1-O2-C3-C4 81°; O2-C3-C4-C5 12°; C4-C5-C6-C7 107°; C5-C6-C7-O8 -63°; C6-C7-O8-H20 46° | 0.034 |
| 3 | C1-O2-C3-C4 74°; O2-C3-C4-C5 113°; C4-C5-C6-C7 106°; C5-C6-C7-O8 -63°; C6-C7-O8-H20 53° | 0.049 |
| 4 | C1-O2-C3-C4 177°; O2-C3-C4-C5 122°; C4-C5-C6-C7 16°; C5-C6-C7-O8 65°; C6-C7-O8-H20 -52° | 0.055 |
| 5 | C1-O2-C3-C4 -179°; O2-C3-C4-C5 2°; C4-C5-C6-C7 117°; C5-C6-C7-O8 177°; C6-C7-O8-H20 180° | 0.068 |

Nc1nnc([C@@H](O)Sc2cccc(CCc3ccccc3)c2)o1

| conformer | shape | energy above the lowest (eV) |
| --- | --- | --- |
| 1 | H24-N1-C2-N3 -17°; N4-C5-C6-O7 -12°; C5-C6-O7-H27 35°; C5-C6-S8-C9 -82°; C6-S8-C9-C10 -130° | 0.000 |
| 2 | H24-N1-C2-N3 150°; N4-C5-C6-O7 -12°; C5-C6-O7-H27 22°; C5-C6-S8-C9 -52°; C6-S8-C9-C10 101°; hydrogen bond O7-H···N4 2.16 Å | 0.018 |
| 3 | H24-N1-C2-N3 149°; N4-C5-C6-O7 152°; C5-C6-O7-H27 -55°; C5-C6-S8-C9 -36°; C6-S8-C9-C10 -82° | 0.024 |
| 4 | H24-N1-C2-N3 -149°; N4-C5-C6-O7 -22°; C5-C6-O7-H27 36°; C5-C6-S8-C9 157°; C6-S8-C9-C10 44° | 0.035 |
| 5 | H24-N1-C2-N3 151°; N4-C5-C6-O7 -23°; C5-C6-O7-H27 38°; C5-C6-S8-C9 156°; C6-S8-C9-C10 35° | 0.057 |

Cc1ccc(N)c(C(=O)N(CO)c2[nH]nnc2NN)c1

| conformer | shape | energy above the lowest (eV) |
| --- | --- | --- |
| 1 | C4-C5-N6-H26 -18°; C5-C7-C8-O9 -39°; C7-C8-N10-C11 -20°; C8-N10-C11-O12 109°; N10-C11-O12-H30 79°; hydrogen bond N6-H···O9 2.07 Å; hydrogen bond N14-H···O9 1.98 Å | 0.000 |
| 2 | C4-C5-N6-H26 -14°; C5-C7-C8-O9 118°; C7-C8-N10-C11 -9°; C8-N10-C11-O12 110°; N10-C11-O12-H30 78°; hydrogen bond N6-H···O12 2.06 Å; hydrogen bond N14-H···O9 1.97 Å | 0.068 |
| 3 | C4-C5-N6-H26 139°; C5-C7-C8-O9 108°; C7-C8-N10-C11 -4°; C8-N10-C11-O12 102°; N10-C11-O12-H30 -63°; hydrogen bond N14-H···O9 2.02 Å; hydrogen bond N18-H···O12 2.13 Å | 0.109 |
| 4 | C4-C5-N6-H26 18°; C5-C7-C8-O9 44°; C7-C8-N10-C11 22°; C8-N10-C11-O12 111°; N10-C11-O12-H30 85°; hydrogen bond N6-H···O9 2.12 Å; hydrogen bond N14-H···O9 1.96 Å | 0.133 |
| 5 | C4-C5-N6-H26 150°; C5-C7-C8-O9 42°; C7-C8-N10-C11 13°; C8-N10-C11-O12 -102°; N10-C11-O12-H30 -70°; hydrogen bond N6-H···O9 2.08 Å; hydrogen bond N14-H···O9 1.92 Å | 0.280 |

CC(C)(C)CSC(=O)Cc1ccncc1

| conformer | shape | energy above the lowest (eV) |
| --- | --- | --- |
| 1 | C1-C2-C5-S6 62°; C2-C5-S6-C7 97°; C5-S6-C7-O8 6°; S6-C7-C9-C10 92°; C7-C9-C10-C11 -107° | 0.000 |
| 2 | C1-C2-C5-S6 -61°; C2-C5-S6-C7 97°; C5-S6-C7-O8 7°; S6-C7-C9-C10 93°; C7-C9-C10-C11 -100° | 0.000 |
| 3 | C1-C2-C5-S6 -61°; C2-C5-S6-C7 98°; C5-S6-C7-O8 5°; S6-C7-C9-C10 93°; C7-C9-C10-C11 -116° | 0.001 |
| 4 | C1-C2-C5-S6 61°; C2-C5-S6-C7 -102°; C5-S6-C7-O8 2°; S6-C7-C9-C10 99°; C7-C9-C10-C11 71° | 0.026 |
| 5 | C1-C2-C5-S6 -180°; C2-C5-S6-C7 -100°; C5-S6-C7-O8 -2°; S6-C7-C9-C10 172°; C7-C9-C10-C11 -71° | 0.075 |

COC(=O)NS(=O)(=O)[C@@]12CCS[C@]1(F)N2

| conformer | shape | energy above the lowest (eV) |
| --- | --- | --- |
| 1 | C1-O2-C3-O4 -1°; O2-C3-N5-S6 -173°; C3-N5-S6-O7 170°; N5-S6-C9-C10 -100°; hydrogen bond N15-H···O7 2.28 Å | 0.000 |
| 2 | C1-O2-C3-O4 1°; O2-C3-N5-S6 168°; C3-N5-S6-O7 179°; N5-S6-C9-C10 167° | 0.049 |
| 3 | C1-O2-C3-O4 -2°; O2-C3-N5-S6 -12°; C3-N5-S6-O7 -178°; N5-S6-C9-C10 51° | 0.059 |
| 4 | C1-O2-C3-O4 3°; O2-C3-N5-S6 17°; C3-N5-S6-O7 43°; N5-S6-C9-C10 -56° | 0.085 |
| 5 | C1-O2-C3-O4 -2°; O2-C3-N5-S6 -172°; C3-N5-S6-O7 165°; N5-S6-C9-C10 -116° | 0.086 |